Geometry, calculated (gas phase, Å, at the energy minimum)

CC[C@H]1NCC[C@@H]2CCCN(CC)[C@H]2[C@H](C(C)C)O1, C16H32N2O:

Rotational constants (GHz): 0.489, 0.332, 0.252

51
CC[C@H]1NCC[C@@H]2CCCN(CC)[C@H]2[C@H](C(C)C)O1
H 3.960 0.419 -0.189
H 1.864 -2.369 -1.645
H 1.494 -3.761 1.814
C 0.643 -1.795 1.421
H -0.891 -2.042 -2.196
O -0.890 1.411 -1.110
C 0.554 -3.224 1.930
H -3.316 -2.234 -0.240
H -2.309 2.118 2.139
H -3.966 2.369 1.601
H -1.632 -2.585 0.161
H -2.777 -0.004 -0.961
H -3.156 2.685 -0.760
H -2.571 -1.742 -2.643
H 4.087 -2.073 -0.635
H -0.447 3.342 1.402
C 1.823 1.971 -0.661
H 3.375 -1.687 0.919
H 1.476 -1.293 1.931
C -2.981 2.027 1.287
H 1.338 2.009 -1.636
H -2.547 -1.406 1.110
H -2.579 3.914 0.344
N 0.739 -1.724 -0.038
H 0.311 -3.220 2.992
H 1.796 0.589 0.975
C -2.378 -1.796 0.104
C 1.226 3.016 0.274
C -0.793 0.198 -0.356
H 1.271 3.995 -0.223
C -1.668 -1.278 -2.246
H -1.354 -0.499 -2.941
C -1.939 -0.701 -0.861
H 0.728 -0.456 -1.663
C 0.624 -0.356 -0.576
H 3.155 -0.082 -1.663
C 3.109 -0.149 -0.570
C -1.071 2.617 -0.386
N -0.128 2.690 0.699
H 2.864 2.268 -0.820
H -0.259 -1.263 1.716
C 3.219 -1.611 -0.160
H -0.221 -3.777 1.401
H -0.861 3.378 -1.151
C -2.502 2.852 0.097
H 1.843 3.076 1.173
C 1.950 -2.354 -0.555
H -3.064 0.971 1.041
H 1.984 -3.392 -0.226
H -0.940 0.423 0.699
C 1.807 0.536 -0.119

C[C@H]1CN[C@H]2CC[C@H](N(C#N)C3CCCC3)S[C@H]12, C14H23N3S:

Rotational constants (GHz): 0.809, 0.212, 0.184

41
C[C@H]1CN[C@H]2CC[C@H](N(C#N)C3CCCC3)S[C@H]12
H -2.586 0.592 2.538
N 1.590 0.391 -1.038
H 2.490 -0.766 -3.654
H -3.587 -2.072 1.430
C -0.003 1.327 -2.802
C 0.620 2.007 -4.025
C -0.165 -0.546 2.859
H -1.086 -1.766 1.369
H 2.925 0.857 -3.123
C 1.795 -0.177 1.340
C 1.006 0.225 -2.383
C -2.271 -1.172 3.749
C 0.949 -0.280 0.078
H 1.873 0.873 1.625
S -0.764 0.358 0.325
H 1.292 2.804 -3.703
C -1.138 -0.726 1.710
H -0.492 -1.091 4.820
H 1.204 -2.059 2.247
H 2.800 -0.523 1.089
H 2.161 1.250 -5.402
N -0.810 -1.347 3.896
H -0.141 0.527 3.103
C 1.438 0.890 -4.672
H 1.899 -0.894 3.363
H 0.511 -0.744 -2.347
N 2.678 2.608 -0.641
C 2.098 0.231 -3.465
H -3.782 -0.498 0.653
C 2.151 1.584 -0.801
H -0.123 2.443 -4.690
H -0.955 0.865 -3.062
H -0.194 2.023 -1.986
H -2.705 -0.576 4.554
C 1.236 -0.997 2.503
C -3.686 -1.002 1.614
H -4.607 -0.840 2.174
C -2.485 -0.485 2.383
H -2.758 -2.149 3.760
H 0.850 -1.329 -0.211
H 0.775 0.184 -5.176

C[C@H]1CN[C@H]2CC[C@H](N(C#N)C3CCCC3)S[C@@H]12, C14H23N3S:

Rotational constants (GHz): 0.849, 0.235, 0.225

41
C[C@H]1CN[C@H]2CC[C@H](N(C#N)C3CCCC3)S[C@@H]12
H -1.243 -0.077 -4.238
H -4.239 -1.129 -3.151
H -1.885 -1.257 1.443
H 1.812 2.525 3.107
C 2.905 1.266 1.706
C 1.412 -0.466 2.257
H 0.400 0.894 3.360
H 0.397 -2.132 1.406
H -1.744 0.890 0.192
H 3.781 0.624 1.837
H 4.092 3.052 1.520
H 2.252 -0.231 0.237
H -3.263 0.522 -1.164
C -2.854 0.206 -2.123
H -0.070 -1.769 3.054
C 1.849 0.371 1.049
H 2.246 -1.145 2.464
N -0.879 -0.594 -0.902
H -3.576 -1.792 -1.670
H -0.066 -1.119 -3.447
H -1.772 -2.694 -2.793
C 0.139 -1.450 -1.044
C -1.080 -0.730 -3.380
H 3.083 1.563 3.859
H -3.145 0.955 -2.861
H -1.390 0.156 2.356
S 0.502 1.423 0.411
N 0.990 -2.232 -1.174
C -2.156 -1.823 -3.323
H -2.443 -2.153 -4.319
C 2.303 1.551 3.097
C -0.879 0.239 0.308
C -3.336 -1.193 -2.546
C -1.063 -0.556 1.596
H 3.761 2.260 -0.020
C 3.335 2.511 0.951
H -0.829 1.078 -2.173
C -1.330 0.107 -2.133
H 2.495 3.187 0.791
N 1.322 0.481 3.373
C 0.165 -1.317 2.089